Geometry (calculated, gas phase, Å, at the energy minimum)

O=C(/C=C\[C@@H](O)C1CCC1)C1CCC1, C12H18O2:

Rotational constants (GHz): 2.568, 0.254, 0.244

32
O=C(/C=C\[C@@H](O)C1CCC1)C1CCC1
O 0.25 1.68 0.57
C -0.44 1.53 -0.43
C -0.77 0.19 -0.98
C -0.15 -0.95 -0.67
C 0.99 -1.11 0.31
O 0.57 -0.85 1.64
C 1.54 -2.52 0.25
C 2.62 -2.95 1.27
C 1.93 -4.33 1.35
C 0.65 -3.68 0.78
C -1.05 2.69 -1.15
C -0.81 4.11 -0.61
C -2.31 4.41 -0.85
C -2.58 2.90 -0.89
H -1.57 0.18 -1.72
H -0.50 -1.86 -1.15
H 1.79 -0.41 0.04
H 0.41 0.10 1.66
H 1.87 -2.73 -0.77
H 3.66 -2.91 0.95
H 2.50 -2.39 2.19
H 2.37 -5.03 0.65
H 1.86 -4.80 2.33
H 0.07 -4.25 0.06
H 0.00 -3.32 1.57
H -0.86 2.61 -2.22
H -0.57 4.07 0.45
H -0.08 4.72 -1.12
H -2.83 5.00 -0.10
H -2.47 4.87 -1.83
H -2.85 2.51 0.09
H -3.27 2.51 -1.64

O=C(/C=C/[C@@H](O)C1CCC1)CCO, C10H16O3:

Rotational constants (GHz): 2.275, 0.269, 0.261

29
O=C(/C=C/[C@@H](O)C1CCC1)CCO
O -0.75 2.05 1.87
C -1.52 1.42 1.16
C -1.12 0.15 0.51
C 0.07 -0.41 0.76
C 0.57 -1.68 0.14
O -0.33 -2.23 -0.79
C 1.96 -1.45 -0.44
C 2.64 -2.60 -1.22
C 3.22 -1.53 -2.18
C 2.13 -0.56 -1.69
C -2.93 1.88 0.92
C -3.23 3.22 1.56
O -3.12 3.17 2.97
H -1.83 -0.34 -0.15
H 0.73 0.10 1.45
H 0.66 -2.43 0.93
H -0.38 -1.63 -1.54
H 2.62 -1.09 0.35
H 3.34 -3.24 -0.68
H 1.89 -3.21 -1.72
H 3.26 -1.77 -3.24
H 4.21 -1.20 -1.85
H 2.39 0.49 -1.54
H 1.25 -0.61 -2.35
H -3.61 1.11 1.31
H -3.10 1.92 -0.16
H -4.26 3.51 1.34
H -2.57 3.98 1.14
H -2.19 3.00 3.15

O=C(/C=C\[C@@H](O)C1CCC1)CCl, C9H13ClO2:

Rotational constants (GHz): 2.226, 0.309, 0.292

25
O=C(/C=C\[C@@H](O)C1CCC1)CCl
O 0.20 1.57 -2.39
C 1.39 1.39 -2.15
C 1.89 0.40 -1.18
C 1.13 -0.16 -0.22
C -0.32 0.15 0.05
O -1.15 -0.43 -0.94
C -0.73 -0.40 1.40
C -0.83 -1.94 1.58
C -2.09 -1.71 2.45
C -2.21 -0.30 1.83
C 2.41 2.17 -2.94
Cl 3.70 2.82 -1.91
H 2.93 0.13 -1.26
H 1.60 -0.90 0.42
H -0.46 1.24 0.05
H -1.00 0.10 -1.73
H -0.08 0.03 2.17
H 0.01 -2.45 2.03
H -1.08 -2.41 0.63
H -2.92 -2.39 2.32
H -1.83 -1.65 3.51
H -2.49 0.53 2.48
H -2.85 -0.31 0.95
H 2.88 1.52 -3.68
H 1.91 3.00 -3.44

O=C(/C=C/[C@@H](O)[C@H]1CO1)[N+](=O)[O-], C6H7NO5:

Rotational constants (GHz): 2.411, 0.387, 0.365

19
O=C(/C=C/[C@@H](O)[C@H]1CO1)[N+](=O)[O-]
O -0.52 -1.08 -3.16
C -1.24 -1.00 -2.22
C -1.04 -0.30 -0.95
C 0.11 0.35 -0.76
C 0.45 1.11 0.49
O -0.57 1.07 1.45
C 1.75 0.57 1.07
C 2.07 0.75 2.48
O 1.56 -0.51 1.98
N -2.60 -1.75 -2.31
O -3.27 -1.82 -1.29
O -2.89 -2.22 -3.40
H -1.82 -0.33 -0.21
H 0.85 0.35 -1.55
H 0.60 2.16 0.22
H -0.47 0.23 1.92
H 2.55 0.42 0.36
H 3.10 0.72 2.79
H 1.38 1.30 3.11

O=C(/C=C\[C@@H](O)[C@@H]1CO1)[N+](=O)[O-], C6H7NO5:

Rotational constants (GHz): 2.332, 0.436, 0.404

19
O=C(/C=C\[C@@H](O)[C@@H]1CO1)[N+](=O)[O-]
O 1.80 0.21 1.21
C 2.02 0.59 0.10
C 1.11 0.74 -1.03
C -0.22 0.68 -0.87
C -0.99 0.45 0.39
O -2.28 0.99 0.19
C -1.07 -1.04 0.68
C -2.11 -1.87 0.07
O -2.23 -1.41 1.43
N 3.50 0.98 -0.23
O 4.31 0.77 0.65
O 3.71 1.47 -1.33
H 1.54 0.94 -1.99
H -0.85 0.82 -1.74
H -0.49 0.92 1.24
H -2.84 0.60 0.88
H -0.15 -1.50 1.02
H -2.80 -1.41 -0.62
H -1.95 -2.93 -0.03